Vibrations, calculated (gas phase, harmonic)

O=[N+]([O-])[C@@H](CCc1nccnc1/C=N/O)c1ccccc1, C14H14N4O3

Frequencies (harmonic, cm-1): 27, 34, 44, 61, 75, 92, 110, 146, 155, 162, 190, 211, 235, 267, 309, 346, 364, 380, 388, 410, 438, 484, 502, 527, 565, 579, 622, 625, 630, 672, 686, 708, 729, 775, 791, 810, 827, 858, 873, 891, 899, 938, 943, 964, 989, 990, 1010, 1020, 1025, 1031, 1050, 1052, 1071, 1097, 1108, 1164, 1176, 1200, 1204, 1221, 1243, 1250, 1268, 1280, 1310, 1314, 1332, 1348, 1354, 1380, 1397, 1411, 1437, 1465, 1479, 1490, 1491, 1501, 1535, 1585, 1600, 1607, 1635, 1654, 1682, 3061, 3068, 3106, 3119, 3133, 3147, 3175, 3179, 3187, 3197, 3197, 3207, 3213, 3732
Zero-point energy: 170.9 kcal/mol
Entropy at 298.15 K (vibrations below 60 cm^-1 counted as 60): 575.9 J/(mol K)
Rotational constants (GHz): 0.545, 0.181, 0.157

O=[N+]([O-])[C@@H](CO)c1nn[nH]n1, C3H5N5O3

Frequencies (harmonic, cm-1): 54, 67, 110, 124, 174, 265, 320, 362, 409, 547, 563, 625, 649, 736, 740, 780, 864, 890, 974, 1038, 1045, 1075, 1134, 1145, 1202, 1221, 1259, 1286, 1331, 1378, 1387, 1406, 1452, 1494, 1505, 1563, 1628, 3032, 3122, 3137, 3655, 3758
Zero-point energy: 70.8 kcal/mol
Entropy at 298.15 K (vibrations below 60 cm^-1 counted as 60): 405.7 J/(mol K)
Rotational constants (GHz): 2.030, 0.901, 0.743

O=[N+]([O-])[C@@H](COc1nnns1)C(F)F, C4H4F2N4O3S

Frequencies (harmonic, cm-1): 31, 44, 57, 64, 67, 153, 172, 191, 258, 303, 333, 378, 447, 531, 544, 567, 600, 626, 663, 687, 720, 755, 778, 880, 932, 959, 1036, 1055, 1093, 1134, 1162, 1190, 1282, 1292, 1318, 1333, 1345, 1390, 1405, 1413, 1441, 1469, 1529, 1626, 3106, 3130, 3140, 3193
Zero-point energy: 68.4 kcal/mol
Entropy at 298.15 K (vibrations below 60 cm^-1 counted as 60): 479.8 J/(mol K)
Rotational constants (GHz): 1.118, 0.359, 0.314

O=[N+]([O-])[C@@H](Cn1cnnc1)[C@@H]1CCCC[C@@H]2COC[C@@H]21, C13H20N4O3

Frequencies (harmonic, cm-1): 27, 43, 59, 70, 89, 98, 122, 126, 166, 205, 230, 245, 249, 284, 313, 322, 340, 355, 369, 405, 470, 514, 558, 599, 642, 647, 667, 687, 690, 736, 754, 778, 829, 843, 855, 865, 868, 882, 906, 932, 951, 972, 984, 993, 1008, 1012, 1018, 1025, 1060, 1070, 1086, 1107, 1113, 1130, 1140, 1169, 1176, 1202, 1219, 1226, 1236, 1247, 1250, 1262, 1280, 1285, 1310, 1323, 1333, 1339, 1342, 1354, 1377, 1382, 1387, 1388, 1395, 1397, 1404, 1411, 1412, 1417, 1427, 1432, 1489, 1491, 1496, 1500, 1503, 1506, 1519, 1532, 1556, 1614, 2983, 3004, 3021, 3028, 3038, 3043, 3047, 3054, 3063, 3069, 3072, 3076, 3079, 3086, 3108, 3116, 3130, 3130, 3259, 3299
Zero-point energy: 214.2 kcal/mol
Entropy at 298.15 K (vibrations below 60 cm^-1 counted as 60): 559.7 J/(mol K)
Rotational constants (GHz): 0.500, 0.297, 0.218

O=[N+]([O-])[C@@H](Cn1cnnc1)[C@@H]1CCCC[C@@H]2COC[C@H]21, C13H20N4O3

Frequencies (harmonic, cm-1): 28, 33, 47, 61, 69, 84, 102, 132, 153, 168, 201, 209, 245, 295, 300, 308, 340, 367, 377, 444, 455, 508, 532, 562, 641, 647, 655, 688, 711, 746, 763, 787, 822, 825, 845, 856, 871, 883, 918, 952, 952, 964, 978, 1003, 1006, 1009, 1028, 1046, 1076, 1085, 1089, 1104, 1116, 1123, 1140, 1164, 1173, 1200, 1215, 1218, 1234, 1246, 1249, 1256, 1280, 1283, 1303, 1319, 1326, 1331, 1340, 1357, 1367, 1372, 1382, 1390, 1391, 1397, 1400, 1404, 1409, 1419, 1427, 1433, 1477, 1489, 1494, 1499, 1502, 1510, 1516, 1528, 1559, 1612, 2972, 3012, 3018, 3020, 3027, 3033, 3035, 3041, 3048, 3064, 3074, 3078, 3083, 3092, 3101, 3103, 3108, 3153, 3256, 3282
Zero-point energy: 213.6 kcal/mol
Entropy at 298.15 K (vibrations below 60 cm^-1 counted as 60): 571.4 J/(mol K)
Rotational constants (GHz): 0.548, 0.209, 0.193